**Proton affinities, computed (gas phase, 298.15 K, ±0.5 kcal/mol)**

CCc1ccnc(C2CC2)n1

{"ion_formed": "CCc1ccnc(C2CC2)[nH+]1", "atom": "N", "proton_affinity_kcal_per_mol": 226.2}
{"ion_formed": "CCc1cc[nH+]c(C2CC2)n1", "atom": "N", "proton_affinity_kcal_per_mol": 223.5}

CCc1ccnc(C=O)n1

{"ion_formed": "CCc1ccnc(C=O)[nH+]1", "atom": "N", "proton_affinity_kcal_per_mol": 218.7}
{"ion_formed": "CCc1cc[nH+]c(C=O)n1", "atom": "N", "proton_affinity_kcal_per_mol": 218.4}
{"ion_formed": "CCc1ccnc(C=[OH+])n1", "atom": "O", "proton_affinity_kcal_per_mol": 200.5}

CCc1ccnc(CC)n1

{"ion_formed": "CCc1cc[nH+]c(CC)n1", "atom": "N", "proton_affinity_kcal_per_mol": 224.2}
{"ion_formed": "CCc1ccnc(CC)[nH+]1", "atom": "N", "proton_affinity_kcal_per_mol": 224.0}

CCc1ccnc(CO)n1

{"ion_formed": "CCc1ccnc(CO)[nH+]1", "atom": "N", "proton_affinity_kcal_per_mol": 225.2}
{"ion_formed": "CCc1cc[nH+]c(CO)n1", "atom": "N", "proton_affinity_kcal_per_mol": 224.9}

CCc1ccnc(F)n1

{"ion_formed": "CCc1cc[nH+]c(F)n1", "atom": "N", "proton_affinity_kcal_per_mol": 209.5}
{"ion_formed": "CCc1ccnc(F)[nH+]1", "atom": "N", "proton_affinity_kcal_per_mol": 209.0}

CCc1ccnc(NC(C)=O)n1

{"ion_formed": "CCc1ccnc(NC(C)=O)[nH+]1", "atom": "N", "proton_affinity_kcal_per_mol": 231.3}
{"ion_formed": "CCc1cc[nH+]c(NC(C)=O)n1", "atom": "N", "proton_affinity_kcal_per_mol": 230.8}
{"ion_formed": "CCc1ccnc(NC(C)=[OH+])n1", "atom": "O", "proton_affinity_kcal_per_mol": 225.6}

CCc1ccnc(O)n1

{"ion_formed": "CCc1cc[nH+]c(O)n1", "atom": "N", "proton_affinity_kcal_per_mol": 220.1}
{"ion_formed": "CCc1ccnc(O)[nH+]1", "atom": "N", "proton_affinity_kcal_per_mol": 219.9}
{"ion_formed": "CCc1ccnc([OH2+])n1", "atom": "O", "proton_affinity_kcal_per_mol": 178.8}

CCc1ccnc(SC)n1

{"ion_formed": "CCc1ccnc(SC)[nH+]1", "atom": "N", "proton_affinity_kcal_per_mol": 223.3}
{"ion_formed": "CCc1cc[nH+]c(SC)n1", "atom": "N", "proton_affinity_kcal_per_mol": 223.2}
{"ion_formed": "CCc1ccnc([SH+]C)n1", "atom": "S", "proton_affinity_kcal_per_mol": 198.7}